Conformers, computed (gas phase, atoms numbered as in the SMILES, hydrogens last, machine-learned potential, ±0.4 kJ/mol)

CS(=O)(=O)CSC[SiH3]:

conformer	shape	ΔE (kJ/mol)
1	C1-S2-C5-S6 61°; S2-C5-S6-C7 77°; C5-S6-C7-Si8 -172°	0.00
2	C1-S2-C5-S6 -59°; S2-C5-S6-C7 -76°; C5-S6-C7-Si8 -75°	0.86
3	C1-S2-C5-S6 177°; S2-C5-S6-C7 -81°; C5-S6-C7-Si8 176°	10.37
4	C1-S2-C5-S6 -180°; S2-C5-S6-C7 -78°; C5-S6-C7-Si8 -72°	10.56

COC(=O)[C@@H]1C[C@@H](CO)[C@@H](B(O)O)[C@@H]2O[C@]2(Cl)C1:

conformer	shape	ΔE (kJ/mol)
1	C1-O2-C3-O4 2°; O2-C3-C5-C6 -160°; C6-C7-C8-O9 61°; C7-C8-O9-H28 -86°; C7-C10-B11-O12 134°; hydrogen bond O13-H···O9 1.78 Å	0.00
2	C1-O2-C3-O4 -1°; O2-C3-C5-C6 -79°; C6-C7-C8-O9 176°; C7-C8-O9-H28 50°; C7-C10-B11-O12 -18°; hydrogen bond O9-H···O12 2.27 Å	0.19
3	C1-O2-C3-O4 0°; O2-C3-C5-C6 80°; C6-C7-C8-O9 -170°; C7-C8-O9-H28 -175°; C7-C10-B11-O12 -156°; hydrogen bond O13-H···O9 1.84 Å	13.72
4	C1-O2-C3-O4 1°; O2-C3-C5-C6 90°; C6-C7-C8-O9 -60°; C7-C8-O9-H28 175°; C7-C10-B11-O12 124°	24.00
5	C1-O2-C3-O4 0°; O2-C3-C5-C6 78°; C6-C7-C8-O9 -58°; C7-C8-O9-H28 -62°; C7-C10-B11-O12 -47°	30.37